Enthalpies of isomers, calculated (gas phase, 298.15 K):

C4H5NO2 (±1.4 kJ/mol):

{"isomer": "CC#CC[N+](=O)[O-]", "relative_enthalpy_kj_per_mol": 340}
{"isomer": "N#C[C@@H](C=O)CO", "relative_enthalpy_kj_per_mol": 0}

C4H6FN (±0.7 kJ/mol):

{"isomer": "C=C[C@@H]1N[C@@H]1F", "relative_enthalpy_kj_per_mol": 0}
{"isomer": "C=C[C@@H]1N[C@H]1F", "relative_enthalpy_kj_per_mol": 0}

C21H23N3 (±1.4 kJ/mol):

{"isomer": "C#Cc1cccc(N[C@@H](/N=C\\c2ccccc2)[C@@H]2CCCCN2)c1", "relative_enthalpy_kj_per_mol": 29}
{"isomer": "C#Cc1cccc(N[C@@H](/N=C/c2ccccc2)[C@H]2CCCCN2)c1", "relative_enthalpy_kj_per_mol": 2}
{"isomer": "C#Cc1cccc(N[C@@H](/N=C\\c2ccccc2)[C@H]2CCCCN2)c1", "relative_enthalpy_kj_per_mol": 38}
{"isomer": "C#Cc1cccc(N[C@@H](/N=C/c2ccccc2)[C@@H]2CCCCN2)c1", "relative_enthalpy_kj_per_mol": 0}

C10H9F3N2O2 (±3 kJ/mol):

{"isomer": "Nc1ccc(/C=N/C(=O)COC(F)(F)F)cc1", "relative_enthalpy_kj_per_mol": 124}
{"isomer": "CC(=O)Nc1ccc(C(N)=O)c(C(F)(F)F)c1", "relative_enthalpy_kj_per_mol": 0}
{"isomer": "N#C[C@@](N)(COC(F)(F)F)Oc1ccccc1", "relative_enthalpy_kj_per_mol": 180}
{"isomer": "N#C[C@@](N)(COc1ccccc1)OC(F)(F)F", "relative_enthalpy_kj_per_mol": 195}

C6H15NO3 (±1.9 kJ/mol):

{"isomer": "CO[C@@H](O)[C@@H](O)CN(C)C", "relative_enthalpy_kj_per_mol": 66}
{"isomer": "NCC[C@@H](O)[C@H](O)CCO", "relative_enthalpy_kj_per_mol": 0}
{"isomer": "CO[C@@](O)(CO)CN(C)C", "relative_enthalpy_kj_per_mol": 67}
{"isomer": "CN(C)CC(O)(O)CCO", "relative_enthalpy_kj_per_mol": 17}

C11H17N3O2S2 (±3 kJ/mol):

{"isomer": "N#C[C@@H]1CCN(C(=O)[C@@]2(CO)CCN[C@@H](S)C2)S1", "relative_enthalpy_kj_per_mol": 110}
{"isomer": "O=S(=O)(Nc1cnsn1)[C@@H]1CC[C@@H]2CCCC[C@H]21", "relative_enthalpy_kj_per_mol": 19}
{"isomer": "O=C(NCSc1ncsn1)[C@@H]1CCC[C@H](O)CC1", "relative_enthalpy_kj_per_mol": 0}
{"isomer": "O=S(=O)(Nc1ccsn1)[C@@H]1CC[C@H]2NCC[C@H]2C1", "relative_enthalpy_kj_per_mol": 50}
{"isomer": "C[C@@]1(NS(=O)(=O)c2csnn2)CC[C@H]2CCC[C@H]21", "relative_enthalpy_kj_per_mol": 135}

C11H10O2S (±3 kJ/mol):

{"isomer": "C[S@@](=O)c1ccc(-c2ccco2)cc1", "relative_enthalpy_kj_per_mol": 124}
{"isomer": "C[S@@](=O)c1ccc(-c2ccccc2)o1", "relative_enthalpy_kj_per_mol": 138}
{"isomer": "C#Cc1cccc(C(=O)OCSC)c1", "relative_enthalpy_kj_per_mol": 146}
{"isomer": "C#CCOC(=O)c1cccc(SC)c1", "relative_enthalpy_kj_per_mol": 161}
{"isomer": "COc1ccc(-c2ccc(O)s2)cc1", "relative_enthalpy_kj_per_mol": 74}
{"isomer": "CS(=O)(=O)c1ccc2ccccc2c1", "relative_enthalpy_kj_per_mol": 0}
{"isomer": "COc1ccc(-c2ccc(S)o2)cc1", "relative_enthalpy_kj_per_mol": 94}
{"isomer": "CSc1ccc(Oc2ccccc2)o1", "relative_enthalpy_kj_per_mol": 116}

C9H12N4O2S3 (±1.2 kJ/mol):

{"isomer": "O=C(Nc1csnn1)N[C@@H]1C[C@@H]2CO[C@@H](S)[C@H]2S1", "relative_enthalpy_kj_per_mol": 57}
{"isomer": "O=C(Nc1csnn1)N[C@@H]1C[C@@H]2CO[C@@H](S)[C@@H]2S1", "relative_enthalpy_kj_per_mol": 0}
{"isomer": "O=C(Nc1csnn1)N[C@@H]1C[C@@H]2CO[C@H](S)[C@@H]2S1", "relative_enthalpy_kj_per_mol": 4}
{"isomer": "O=C(Nc1csnn1)N[C@@H]1C[C@@H]2CO[C@H](S)[C@H]2S1", "relative_enthalpy_kj_per_mol": 58}